Geometry (computed, isolated molecules, Å, at the energy minimum)

CC(=O)c1ccc(Cc2ccccc2)nn1, C13H12N2O:

28
C13H12N2O
C -2.818 -0.998 4.071
C -3.112 -0.586 2.660
O -4.214 -0.682 2.160
C -1.984 -0.027 1.841
C -2.209 0.371 0.518
C -1.135 0.875 -0.166
C 0.090 0.961 0.512
C 1.319 1.493 -0.172
C 1.747 0.599 -1.310
C 2.221 -0.687 -1.044
C 2.595 -1.529 -2.083
C 2.494 -1.099 -3.403
C 2.021 0.178 -3.677
C 1.650 1.022 -2.633
N 0.243 0.560 1.772
N -0.802 0.062 2.438
H -2.045 -1.764 4.080
H -3.730 -1.365 4.529
H -2.418 -0.153 4.629
H -3.196 0.268 0.092
H -1.208 1.195 -1.197
H 1.114 2.494 -0.555
H 2.106 1.571 0.577
H 2.295 -1.024 -0.018
H 2.964 -2.521 -1.864
H 2.783 -1.756 -4.211
H 1.941 0.520 -4.699
H 1.288 2.019 -2.849

Rotational constants (GHz): 1.395, 0.237, 0.234

COC(=O)[C@@H]1[C@@H](C(F)F)C[C@@H](Cl)C[C@@H]1S(N)(=O)=O, C9H14ClF2NO4S:

32
C9H14ClF2NO4S
C 1.423 -1.660 -3.160
O 1.377 -0.717 -2.081
C 0.656 -1.106 -1.028
O 0.123 -2.185 -0.935
C 0.602 -0.010 0.016
C 0.288 -0.532 1.422
C 1.289 -1.592 1.831
F 2.558 -1.086 1.787
F 1.061 -1.973 3.114
C 0.302 0.623 2.428
C -0.670 1.710 2.015
Cl -0.586 3.064 3.184
C -0.354 2.248 0.630
C -0.331 1.136 -0.426
S -2.019 0.656 -0.812
N -1.846 -0.292 -2.141
O -2.691 1.841 -1.239
O -2.529 -0.139 0.262
H 0.424 -1.811 -3.561
H 1.822 -2.608 -2.814
H 2.072 -1.215 -3.905
H 1.598 0.441 0.034
H -0.690 -1.013 1.418
H 1.263 -2.481 1.206
H 0.047 0.255 3.419
H 1.307 1.049 2.482
H -1.693 1.346 2.062
H 0.641 2.699 0.653
H -1.064 3.021 0.344
H 0.032 1.543 -1.370
H -1.996 -1.270 -1.933
H -2.416 0.056 -2.899

Rotational constants (GHz): 0.392, 0.323, 0.213

COC(=O)[C@@H]1[C@@H](C(F)F)C[C@H](Cl)C[C@@H]1S(N)(=O)=O, C9H14ClF2NO4S:

32
C9H14ClF2NO4S
C -0.042 -2.099 3.190
O -0.684 -1.246 2.230
C 0.134 -0.673 1.352
O 1.326 -0.880 1.321
C -0.638 0.215 0.400
C -1.402 -0.688 -0.597
C -2.661 -0.031 -1.120
F -2.398 1.135 -1.778
F -3.485 0.284 -0.091
C -0.508 -1.204 -1.731
C 0.276 -0.097 -2.415
Cl 1.332 -0.825 -3.666
C 1.130 0.662 -1.417
C 0.239 1.244 -0.322
S 1.172 2.288 0.822
N 2.665 1.673 1.015
O 1.350 3.540 0.161
O 0.504 2.185 2.080
H 0.470 -2.914 2.686
H 0.674 -1.525 3.771
H -0.839 -2.472 3.821
H -1.368 0.743 1.012
H -1.774 -1.551 -0.041
H -3.208 -0.678 -1.807
H -1.108 -1.745 -2.464
H 0.209 -1.915 -1.317
H -0.383 0.581 -2.951
H 1.856 -0.027 -0.987
H 1.666 1.466 -1.922
H -0.431 1.980 -0.770
H 2.658 0.703 1.304
H 3.269 1.868 0.231

Rotational constants (GHz): 0.357, 0.301, 0.252

N[C@@H](C=O)C(=O)NCF, C4H7FN2O2:

16
C4H7FN2O2
N -1.355 -0.417 -1.221
C -1.217 -0.189 0.200
C -1.392 -1.480 0.981
O -1.752 -2.504 0.456
C 0.139 0.391 0.614
O 0.339 0.731 1.763
N 1.056 0.428 -0.384
C 2.327 1.023 -0.205
F 2.298 2.364 -0.558
H -1.716 -1.354 -1.367
H -1.994 0.239 -1.642
H -1.951 0.511 0.611
H -1.157 -1.416 2.052
H 0.715 0.165 -1.297
H 2.600 0.964 0.844
H 3.061 0.542 -0.845

Rotational constants (GHz): 3.545, 0.846, 0.766

O=C(NCCO[C@@]1(CO)CO1)NC1CCCC1, C11H20N2O4:

37
C11H20N2O4
O 0.148 -0.337 1.565
C 0.979 0.254 0.878
N 2.283 -0.169 0.769
C 2.634 -1.501 1.236
C 1.734 -2.614 0.714
O 1.456 -2.339 -0.653
C 0.446 -3.106 -1.192
C -0.925 -2.984 -0.562
O -1.367 -1.654 -0.453
C 0.616 -3.477 -2.586
O 0.795 -4.442 -1.524
N 0.677 1.373 0.171
C -0.647 1.954 0.206
C -0.862 2.939 -0.942
C -2.037 3.829 -0.486
C -2.263 3.495 1.008
C -0.986 2.780 1.444
H 2.718 0.078 -0.103
H 3.662 -1.671 0.922
H 2.610 -1.524 2.325
H 2.242 -3.577 0.807
H 0.815 -2.639 1.293
H -0.925 -3.493 0.406
H -1.624 -3.516 -1.204
H -0.919 -1.240 0.299
H 1.532 -3.187 -3.083
H -0.252 -3.643 -3.210
H 1.428 1.926 -0.204
H -1.363 1.135 0.126
H -1.043 2.434 -1.888
H 0.042 3.543 -1.060
H -2.933 3.634 -1.071
H -1.794 4.881 -0.619
H -3.109 2.814 1.112
H -2.482 4.377 1.605
H -0.182 3.500 1.620
H -1.102 2.166 2.334

Rotational constants (GHz): 0.837, 0.246, 0.217